Conformers (calculated, isolated molecules, atoms numbered as in the SMILES, hydrogens last, ±0.004 eV)

**CC(C)[C@H]1C[C@]2([N+](=O)[O-])CCC[C@@H]2CS1**

conformer	shape	energy above the lowest (eV)
1	C1-C2-C4-C5 -65°; C5-C6-N7-O8 62°; C2 on C4 equatorial; N7 on C6 equatorial; C10 on C6 axial; C12 on C13 equatorial	0.000
2	C1-C2-C4-C5 176°; C5-C6-N7-O8 67°	0.040
3	C1-C2-C4-C5 -57°; C5-C6-N7-O8 179°	0.059
4	C1-C2-C4-C5 175°; C5-C6-N7-O8 143°	0.079
5	C1-C2-C4-C5 178°; C5-C6-N7-O8 -56°	0.085

**CC(C)[C@H]1C[C@H]2[C@H]1C[C@H](N(C)C)[C@@]2(Br)[N+](=O)[O-]**

conformer	shape	energy above the lowest (eV)
1	C1-C2-C4-C5 67°; C8-C9-N10-C11 83°; C9-C13-N15-O16 -32°	0.000
2	C1-C2-C4-C5 68°; C8-C9-N10-C11 -63°; C9-C13-N15-O16 133°	0.006
3	C1-C2-C4-C5 69°; C8-C9-N10-C11 38°; C9-C13-N15-O16 -37°	0.008
4	C1-C2-C4-C5 -47°; C8-C9-N10-C11 -46°; C9-C13-N15-O16 151°	0.101
5	C1-C2-C4-C5 -172°; C8-C9-N10-C11 155°; C9-C13-N15-O16 133°	0.110

**CC(C)[C@H]1C[C@H]2[C@H]1C[C@@H](N(C)C)[C@@]2(Br)[N+](=O)[O-]**

conformer	shape	energy above the lowest (eV)
1	C1-C2-C4-C5 -171°; C8-C9-N10-C11 59°; C9-C13-N15-O16 -79°	0.000
2	C1-C2-C4-C5 -170°; C8-C9-N10-C11 -15°; C9-C13-N15-O16 -87°	0.042
3	C1-C2-C4-C5 68°; C8-C9-N10-C11 -87°; C9-C13-N15-O16 98°	0.052
4	C1-C2-C4-C5 -47°; C8-C9-N10-C11 59°; C9-C13-N15-O16 -78°	0.109

**CC(C)[C@H]1C[C@@H]2[C@H]1C[C@H](N(C)C)[C@]2(Br)[N+](=O)[O-]**

conformer	shape	energy above the lowest (eV)
1	C1-C2-C4-C5 66°; C8-C9-N10-C11 -6°; C9-C13-N15-O16 -34°	0.000
2	C1-C2-C4-C5 63°; C8-C9-N10-C11 75°; C9-C13-N15-O16 -128°	0.016
3	C1-C2-C4-C5 -171°; C8-C9-N10-C11 171°; C9-C13-N15-O16 128°	0.018
4	C1-C2-C4-C5 -171°; C8-C9-N10-C11 -50°; C9-C13-N15-O16 -45°	0.074

**CC(C)[C@H]1C[C@H]2[C@H]3SCN[C@H]3N(C)C[C@@H](N(C)C)[C@H]21**

conformer	shape	energy above the lowest (eV)
1	C1-C2-C4-C5 179°; C14-C15-N16-C17 -61°	0.000
2	C1-C2-C4-C5 61°; C14-C15-N16-C17 174°	0.082
3	C1-C2-C4-C5 143°; C14-C15-N16-C17 -150°	0.175
4	C1-C2-C4-C5 52°; C14-C15-N16-C17 -66°	0.190
5	C1-C2-C4-C5 -52°; C14-C15-N16-C17 -71°	0.258

**CC(C)[C@H]1C[C@@H]2[C@H]3SCN[C@H]3N(C)C[C@H](N(C)C)[C@@H]21**

conformer	shape	energy above the lowest (eV)
1	C1-C2-C4-C5 -52°; C14-C15-N16-C17 74°	0.000
2	C1-C2-C4-C5 67°; C14-C15-N16-C17 -51°	0.011
3	C1-C2-C4-C5 -177°; C14-C15-N16-C17 -50°	0.056
4	C1-C2-C4-C5 -50°; C14-C15-N16-C17 163°	0.064
5	C1-C2-C4-C5 -167°; C14-C15-N16-C17 42°	0.116